## Calculated geometry (gas phase, Å, at the energy minimum)

### C/N=C(/CCl)c1ccc(F)cc1, C9H9ClFN

21
C9H9ClFN
C -1.7001 2.0971 -0.1074
N -0.3701 2.2173 -0.6763
C 0.4259 1.2234 -0.6664
C 1.7634 1.4293 -1.3188
Cl 3.0705 1.2912 -0.1039
C 0.1749 -0.1182 -0.0665
C 0.1934 -1.2611 -0.8654
C -0.0306 -2.5179 -0.3162
C -0.2525 -2.6101 1.0454
F -0.4610 -3.8201 1.5854
C -0.2620 -1.5007 1.8715
C -0.0494 -0.2512 1.3036
H -2.0179 1.0724 0.0907
H -1.7309 2.6633 0.8237
H -2.4015 2.5685 -0.7923
H 1.8096 2.4234 -1.7477
H 1.9680 0.6725 -2.0720
H 0.3726 -1.1738 -1.9286
H -0.0309 -3.4114 -0.9219
H -0.4277 -1.6226 2.9313
H -0.0437 0.6286 1.9318

Rotational constants (GHz): 1.203, 0.507, 0.421

### C/N=C(\CCl)c1ccc(F)cc1, C9H9ClFN

21
C9H9ClFN
C -1.4254 1.1856 2.7015
N -0.8086 0.2394 1.7852
C -0.3718 0.6527 0.6599
C -0.4212 2.0966 0.2235
Cl -1.9370 2.4317 -0.6698
C 0.2333 -0.3308 -0.2720
C 0.5995 -1.5940 0.2037
C 1.1558 -2.5384 -0.6429
C 1.3327 -2.2097 -1.9773
F 1.8654 -3.1240 -2.8021
C 0.9768 -0.9771 -2.4868
C 0.4285 -0.0358 -1.6219
H -2.1802 1.8057 2.2145
H -0.6727 1.8396 3.1479
H -1.8995 0.6297 3.5044
H 0.3996 2.3443 -0.4405
H -0.4073 2.7655 1.0762
H 0.4360 -1.8185 1.2468
H 1.4487 -3.5157 -0.2897
H 1.1208 -0.7673 -3.5358
H 0.1267 0.9205 -2.0249

Rotational constants (GHz): 1.601, 0.434, 0.353

### C/N=C(/CCl)c1ccco1, C7H8ClNO

18
C7H8ClNO
C -0.1657 -0.6177 2.4082
N -0.5224 0.6650 1.8360
C -0.4333 0.8539 0.5765
C -0.8559 2.2056 0.0721
Cl 0.5573 3.1091 -0.5519
C 0.0359 -0.0953 -0.4345
C 0.8419 -1.1986 -0.4358
C 0.9443 -1.6265 -1.7924
C 0.1926 -0.7604 -2.5156
O -0.3633 0.1767 -1.7148
H 0.9161 -0.6724 2.5473
H -0.6297 -0.6993 3.3869
H -0.4765 -1.4621 1.7886
H -1.5615 2.1328 -0.7491
H -1.2698 2.7695 0.8987
H 1.3276 -1.6367 0.4152
H 1.5015 -2.4627 -2.1742
H -0.0390 -0.6809 -3.5613

Rotational constants (GHz): 1.381, 1.030, 0.660

### C/N=C(/CF)C(C)=O, C5H8FNO

16
C5H8FNO
C 1.4009 -0.8080 -1.4078
N 1.5042 -0.0970 -0.1447
C 0.4689 0.0471 0.5746
C 0.5970 0.7136 1.9113
F -0.4004 1.6771 2.0314
C -0.9265 -0.4560 0.2384
C -1.7477 0.3804 -0.6966
O -1.3263 -1.4720 0.7610
H 1.6787 -0.1247 -2.2089
H 0.4181 -1.2359 -1.6189
H 2.1317 -1.6137 -1.4017
H 0.4503 -0.0089 2.7138
H 1.5677 1.1937 1.9935
H -2.6836 -0.1216 -0.9218
H -1.1914 0.5868 -1.6106
H -1.9416 1.3389 -0.2129

Rotational constants (GHz): 2.335, 1.778, 1.313

### C/N=C(\CF)C1CCC1, C7H12FN

21
C7H12FN
C 1.6868 -0.8394 -2.2208
N 0.7337 -0.9525 -1.1248
C 0.1318 0.1053 -0.7504
C 0.3777 1.4486 -1.3964
F -0.4138 2.4319 -0.8316
C -0.8290 0.0669 0.3925
C -0.3688 0.6954 1.7375
C -1.1043 -0.4551 2.4576
C -1.0519 -1.2593 1.1392
H 2.0947 -1.8218 -2.4378
H 1.2198 -0.4566 -3.1323
H 2.5175 -0.1761 -1.9646
H 1.4205 1.7472 -1.2748
H 0.1521 1.4096 -2.4632
H -1.7757 0.5195 0.0943
H -0.6706 1.7188 1.9427
H 0.7116 0.6040 1.8510
H -0.6276 -0.8878 3.3336
H -2.1238 -0.1687 2.7115
H -1.9205 -1.8514 0.8619
H -0.1600 -1.8785 1.0749

Rotational constants (GHz): 2.203, 1.238, 0.865

### C/N=C(/CF)CC(=O)OC, C6H10FNO2

20
C6H10FNO2
C -2.2139 -0.9214 -0.9516
N -1.8755 0.4625 -0.6762
C -1.0382 0.7537 0.2329
C -0.6832 2.2049 0.3916
F -0.7506 2.5642 1.7336
C -0.3230 -0.2151 1.1597
C 0.8245 -0.8962 0.4572
O 0.9042 -2.0748 0.2290
O 1.7599 -0.0022 0.0961
C 2.8791 -0.5611 -0.6036
H -1.9908 -1.1185 -1.9992
H -1.6941 -1.6616 -0.3429
H -3.2894 -1.0376 -0.8273
H 0.3397 2.3845 0.0596
H -1.3838 2.8144 -0.1709
H 0.0683 0.3445 2.0071
H -0.9977 -0.9822 1.5258
H 3.5331 0.2753 -0.8193
H 2.5479 -1.0392 -1.5215
H 3.3834 -1.2943 0.0197

Rotational constants (GHz): 1.590, 0.970, 0.717